Interaction energies (computed, gas phase, molecules kept rigid in the shapes that they have in contact, zero with the same shapes far apart, from a machine-learned potential, ±0.1 kcal/mol)

trimethylamine (CN(C)C) and acetylene (C#C), N···H:

distance (Å)	interaction energy (kcal/mol)
1.78	-1.7
1.98	-4.0
2.18	-4.6
2.38	-4.3
2.58	-3.7
2.88	-2.8
3.18	-2.1
3.68	-1.2
4.18	-0.8
5.18	-0.3
6.18	-0.2
8.18	0.0

CCCS and furan (c1ccoc1), S···C:

distance (Å)	interaction energy (kcal/mol)
3.34	-1.8
3.54	-3.7
3.74	-4.2
3.94	-3.9
4.14	-3.4
4.44	-2.6
4.74	-2.0
5.24	-1.2
5.74	-0.7
6.74	-0.3
7.74	-0.2
9.74	-0.1

CB(C)CC=O and aniline (Nc1ccccc1), C···C:

distance (Å)	interaction energy (kcal/mol)
2.77	-4.0
2.97	-6.8
3.17	-7.5
3.37	-7.2
3.57	-6.4
3.87	-5.0
4.17	-3.8
4.67	-2.4
5.17	-1.5
6.17	-0.7
7.17	-0.4
9.17	-0.1

C=C(C)C1=CC1 and dimethyl sulfide (CSC), C···S:

distance (Å)	interaction energy (kcal/mol)
3.48	-2.0
3.68	-3.6
3.88	-3.9
4.08	-3.7
4.28	-3.3
4.58	-2.5
4.88	-1.8
5.38	-1.1
5.88	-0.7
6.88	-0.3
7.88	-0.1
9.88	0.0

nitromethane (C[N+](=O)[O-]) and cyclopentadiene (C1=CCC=C1), N···C:

distance (Å)	interaction energy (kcal/mol)
2.83	-2.0
3.03	-4.2
3.23	-4.7
3.43	-4.4
3.63	-3.8
3.93	-2.9
4.23	-2.2
4.73	-1.3
5.23	-0.8
6.23	-0.4
7.23	-0.2
9.23	-0.1

CO[P@@H]C and hydrogen fluoride (F), O···H:

distance (Å)	interaction energy (kcal/mol)
1.26	-0.6
1.46	-8.6
1.66	-10.2
1.86	-9.4
2.06	-7.9
2.36	-5.7
2.66	-4.0
3.16	-2.2
3.66	-1.3
4.66	-0.5
5.66	-0.2
7.66	-0.1